Calculated geometry and vibrations of C=C[C@@H](C[C@@H](C=C)N(C)C)[C@@H]1CO1, C11H19NO (gas phase, Å, at the energy minimum):

Harmonic vibrations (cm^-1): 29, 47, 62, 65, 81, 97, 120, 196, 228, 243, 254, 260, 275, 331, 345, 380, 400, 422, 450, 483, 538, 624, 674, 700, 790, 837, 862, 883, 942, 944, 944, 962, 985, 1020, 1026, 1027, 1039, 1072, 1096, 1112, 1124, 1131, 1142, 1163, 1164, 1191, 1193, 1225, 1272, 1278, 1295, 1309, 1317, 1324, 1330, 1349, 1386, 1403, 1438, 1442, 1462, 1463, 1470, 1489, 1499, 1509, 1514, 1525, 1536, 1686, 1690, 2960, 2964, 3034, 3035, 3057, 3068, 3076, 3086, 3113, 3116, 3124, 3125, 3127, 3134, 3144, 3145, 3208, 3228, 3235
Zero-point energy: 177.5 kcal/mol
Entropy at 298.15 K (vibrations below 60 cm^-1 counted as 60): 514.7 J/(mol K)
Rotational constants (GHz): 1.021, 0.497, 0.459

32
C11H19NO
C 0.885 0.136 -2.241
H -0.133 1.458 1.893
H 1.559 -0.662 -2.542
H -1.753 2.142 1.816
H -0.768 1.315 -2.789
H -3.264 -0.422 1.198
H -3.054 -0.223 -0.552
O 2.974 1.651 0.513
C -1.190 1.209 1.810
H 2.705 2.043 -1.540
H 1.364 -1.275 -0.039
C -1.423 -2.915 1.199
C 3.639 0.600 -0.197
H 3.508 -0.385 0.230
H -0.989 -1.109 -0.598
C -0.644 -0.689 0.351
H -3.421 1.182 0.455
C 2.493 1.294 -0.784
C -0.828 -1.742 1.413
H 1.243 -0.001 1.160
H -1.533 -3.648 1.985
H 4.639 0.842 -0.533
C 1.104 0.704 -0.869
H 0.393 1.520 -0.722
C -0.077 0.532 -3.073
H -0.201 0.081 -4.047
H -1.811 -3.172 0.221
N -1.453 0.519 0.559
C 0.840 -0.348 0.207
H -1.486 0.633 2.697
C -2.870 0.243 0.416
H -0.446 -1.513 2.403